Conformers, calculated (isolated molecules, atoms numbered as in the SMILES, hydrogens last, from a machine-learned potential, ±0.4 kJ/mol):

C=C(C)CC(=O)/C=C/C#CC:

{"conformer": "1", "shape": "C1-C2-C4-C5 115°; C2-C4-C5-O6 112°; C4-C5-C7-C8 -180°", "relative_energy_kj_per_mol": 0.00}
{"conformer": "2", "shape": "C1-C2-C4-C5 129°; C2-C4-C5-O6 104°; C4-C5-C7-C8 0°", "relative_energy_kj_per_mol": 1.55}
{"conformer": "3", "shape": "C1-C2-C4-C5 -114°; C2-C4-C5-O6 4°; C4-C5-C7-C8 180°", "relative_energy_kj_per_mol": 2.16}
{"conformer": "4", "shape": "C1-C2-C4-C5 -15°; C2-C4-C5-O6 108°; C4-C5-C7-C8 -177°", "relative_energy_kj_per_mol": 4.14}
{"conformer": "5", "shape": "C1-C2-C4-C5 -10°; C2-C4-C5-O6 99°; C4-C5-C7-C8 4°", "relative_energy_kj_per_mol": 5.21}

C=C(C)CC(=O)/C=C\C#CC:

{"conformer": "1", "shape": "C1-C2-C4-C5 -111°; C2-C4-C5-O6 2°; C4-C5-C7-C8 1°", "relative_energy_kj_per_mol": 0.00}
{"conformer": "2", "shape": "C1-C2-C4-C5 -111°; C2-C4-C5-O6 3°; C4-C5-C7-C8 -1°", "relative_energy_kj_per_mol": 0.31}
{"conformer": "3", "shape": "C1-C2-C4-C5 -10°; C2-C4-C5-O6 99°; C4-C5-C7-C8 1°", "relative_energy_kj_per_mol": 0.64}
{"conformer": "4", "shape": "C1-C2-C4-C5 110°; C2-C4-C5-O6 88°; C4-C5-C7-C8 -14°", "relative_energy_kj_per_mol": 1.35}
{"conformer": "5", "shape": "C1-C2-C4-C5 117°; C2-C4-C5-O6 113°; C4-C5-C7-C8 178°", "relative_energy_kj_per_mol": 3.67}

C=C(/C=C/NC(C)=O)C(N)=O:

{"conformer": "1", "shape": "C1-C2-C3-C4 176°; C3-C4-N5-C6 177°; C4-N5-C6-C7 1°; C1-C2-C9-N10 37°; C2-C9-N10-H20 176°", "relative_energy_kj_per_mol": 0.00}
{"conformer": "2", "shape": "C1-C2-C3-C4 -30°; C3-C4-N5-C6 178°; C4-N5-C6-C7 178°; C1-C2-C9-N10 30°; C2-C9-N10-H20 173°", "relative_energy_kj_per_mol": 3.00}
{"conformer": "3", "shape": "C1-C2-C3-C4 -31°; C3-C4-N5-C6 175°; C4-N5-C6-C7 -177°; C1-C2-C9-N10 31°; C2-C9-N10-H20 20°", "relative_energy_kj_per_mol": 3.10}
{"conformer": "4", "shape": "C1-C2-C3-C4 -176°; C3-C4-N5-C6 3°; C4-N5-C6-C7 177°; C1-C2-C9-N10 -39°; C2-C9-N10-H20 -16°", "relative_energy_kj_per_mol": 3.81}
{"conformer": "5", "shape": "C1-C2-C3-C4 -164°; C3-C4-N5-C6 175°; C4-N5-C6-C7 -180°; C1-C2-C9-N10 -147°; C2-C9-N10-H20 171°", "relative_energy_kj_per_mol": 4.54}

C=C(/C=C\NC(C)=O)C(N)=O:

{"conformer": "1", "shape": "C1-C2-C3-C4 168°; C3-C4-N5-C6 178°; C4-N5-C6-C7 174°; C1-C2-C9-N10 43°; C2-C9-N10-H20 179°; hydrogen bond N5-H···O11 1.80 Å", "relative_energy_kj_per_mol": 0.00}
{"conformer": "2", "shape": "C1-C2-C3-C4 54°; C3-C4-N5-C6 176°; C4-N5-C6-C7 -180°; C1-C2-C9-N10 -171°; C2-C9-N10-H20 174°", "relative_energy_kj_per_mol": 13.33}
{"conformer": "3", "shape": "C1-C2-C3-C4 173°; C3-C4-N5-C6 175°; C4-N5-C6-C7 -3°; C1-C2-C9-N10 42°; C2-C9-N10-H20 178°; hydrogen bond N5-H···O11 1.83 Å", "relative_energy_kj_per_mol": 15.17}
{"conformer": "4", "shape": "C1-C2-C3-C4 138°; C3-C4-N5-C6 -178°; C4-N5-C6-C7 -177°; C1-C2-C9-N10 156°; C2-C9-N10-H20 -168°", "relative_energy_kj_per_mol": 15.87}
{"conformer": "5", "shape": "C1-C2-C3-C4 37°; C3-C4-N5-C6 177°; C4-N5-C6-C7 -174°; C1-C2-C9-N10 -35°; C2-C9-N10-H20 -21°", "relative_energy_kj_per_mol": 20.13}

CC(C)CC(=O)Cc1cccs1:

{"conformer": "1", "shape": "C1-C2-C4-C5 67°; C2-C4-C5-O6 22°; C4-C5-C7-C8 74°; C5-C7-C8-C9 60°", "relative_energy_kj_per_mol": 0.00}
{"conformer": "2", "shape": "C1-C2-C4-C5 69°; C2-C4-C5-O6 22°; C4-C5-C7-C8 79°; C5-C7-C8-C9 61°", "relative_energy_kj_per_mol": 0.08}
{"conformer": "3", "shape": "C1-C2-C4-C5 -169°; C2-C4-C5-O6 16°; C4-C5-C7-C8 -45°; C5-C7-C8-C9 103°", "relative_energy_kj_per_mol": 1.51}
{"conformer": "4", "shape": "C1-C2-C4-C5 169°; C2-C4-C5-O6 -12°; C4-C5-C7-C8 59°; C5-C7-C8-C9 73°", "relative_energy_kj_per_mol": 2.25}
{"conformer": "5", "shape": "C1-C2-C4-C5 179°; C2-C4-C5-O6 117°; C4-C5-C7-C8 -49°; C5-C7-C8-C9 110°", "relative_energy_kj_per_mol": 2.44}

O=C(Nc1ccc2ccccc2c1)[C@@H]1COC[C@@H]2CCCCC[C@H]21:

{"conformer": "1", "shape": "O1-C2-N3-C4 1°; C2-N3-C4-C5 177°; O1-C2-C14-C15 62°; C2 on C14 equatorial; C19 on C18 equatorial; C23 on C24 equatorial", "relative_energy_kj_per_mol": 0.00}
{"conformer": "2", "shape": "O1-C2-N3-C4 -1°; C2-N3-C4-C5 -176°; O1-C2-C14-C15 -137°; hydrogen bond N3-H···O16 2.12 Å", "relative_energy_kj_per_mol": 5.89}
{"conformer": "3", "shape": "O1-C2-N3-C4 -1°; C2-N3-C4-C5 -177°; O1-C2-C14-C15 -137°; hydrogen bond N3-H···O16 2.11 Å", "relative_energy_kj_per_mol": 6.70}
{"conformer": "4", "shape": "O1-C2-N3-C4 -1°; C2-N3-C4-C5 7°; O1-C2-C14-C15 -138°; hydrogen bond N3-H···O16 2.08 Å", "relative_energy_kj_per_mol": 9.50}